Vibrations of c1ccc(CN[C@H]2CCCCC[C@H]3OCC[C@@H]32)cc1, C17H25NO (computed, isolated molecules, harmonic):

Harmonic vibrations (cm^-1): 13, 18, 46, 63, 96, 120, 129, 158, 198, 216, 257, 273, 299, 307, 323, 343, 365, 410, 414, 445, 474, 500, 516, 553, 598, 627, 628, 674, 711, 753, 760, 789, 798, 824, 850, 860, 864, 896, 928, 932, 954, 963, 969, 988, 991, 996, 1005, 1019, 1021, 1024, 1049, 1054, 1082, 1101, 1109, 1118, 1124, 1136, 1149, 1157, 1171, 1172, 1182, 1196, 1216, 1221, 1236, 1244, 1251, 1264, 1269, 1303, 1311, 1319, 1332, 1339, 1352, 1356, 1357, 1371, 1378, 1380, 1393, 1396, 1396, 1409, 1412, 1414, 1486, 1487, 1489, 1492, 1494, 1510, 1511, 1520, 1522, 1528, 1534, 1633, 1655, 2892, 2955, 2988, 3019, 3024, 3032, 3036, 3040, 3043, 3048, 3057, 3063, 3064, 3078, 3081, 3093, 3102, 3104, 3114, 3170, 3178, 3187, 3196, 3206, 3527
Zero-point energy: 10.776 eV
Entropy at 298.15 K (vibrations below 60 cm^-1 counted as 60): 552.0 J/(mol K)
Rotational constants (GHz): 0.726, 0.175, 0.154